Conformers of CO[C@H]1O[C@H]1CN, calculated (gas phase, atoms numbered as in the SMILES, hydrogens last, ±0.4 kJ/mol)

| conformer | shape | energy above the lowest (kJ/mol) |
| --- | --- | --- |
| 1 | C1-O2-C3-O4 77°; O4-C5-C6-N7 155°; C5-C6-N7-H15 169° | 0.00 |
| 2 | C1-O2-C3-O4 78°; O4-C5-C6-N7 -69°; C5-C6-N7-H15 56° | 0.62 |
| 3 | C1-O2-C3-O4 80°; O4-C5-C6-N7 27°; C5-C6-N7-H15 -57°; hydrogen bond N7-H···O2 2.29 Å | 2.75 |
| 4 | C1-O2-C3-O4 78°; O4-C5-C6-N7 179°; C5-C6-N7-H15 -164° | 6.76 |
| 5 | C1-O2-C3-O4 78°; O4-C5-C6-N7 -86°; C5-C6-N7-H15 170° | 9.07 |